Conformers (calculated, gas phase, atoms numbered as in the SMILES, hydrogens last, machine-learned potential, ±0.1 kcal/mol)

**CSc1ccc(NC(C)=O)[nH]1**

conformer,shape,relative energy (kcal/mol)
1,C1-S2-C3-C4 98°; C5-C6-N7-C8 -179°; C6-N7-C8-C9 178°; hydrogen bond N11-H···O10 2.04 Å,0.00
2,C1-S2-C3-C4 0°; C5-C6-N7-C8 179°; C6-N7-C8-C9 -179°; hydrogen bond N11-H···O10 2.01 Å,2.36
3,C1-S2-C3-C4 -93°; C5-C6-N7-C8 0°; C6-N7-C8-C9 0°,7.05
4,C1-S2-C3-C4 92°; C5-C6-N7-C8 -179°; C6-N7-C8-C9 -1°,7.59

**c1n[nH]cc1C[C@]12CCCCNC[C@@H]1CCCS2**

conformer,shape,relative energy (kcal/mol)
1,C4-C5-C6-C7 -72°; C5-C6-C7-C8 -47°; C6 on C7 axial; C8 on C7 equatorial; C13 on C14 equatorial,0.00
2,C4-C5-C6-C7 -52°; C5-C6-C7-C8 -39°; C6 on C7 axial; C8 on C7 equatorial; C13 on C14 equatorial,0.53
3,C4-C5-C6-C7 106°; C5-C6-C7-C8 -47°; C6 on C7 axial; C8 on C7 equatorial; C13 on C14 equatorial,0.58
4,C4-C5-C6-C7 -79°; C5-C6-C7-C8 -51°,1.12
5,C4-C5-C6-C7 -68°; C5-C6-C7-C8 -43°; C6 on C7 axial; C8 on C7 equatorial; C13 on C14 equatorial,1.14

**COC[C@H](O)/C=C/S(C)(=O)=O**

conformer,shape,relative energy (kcal/mol)
1,C1-O2-C3-C4 175°; O2-C3-C4-O5 -58°; C3-C4-O5-H18 46°; C3-C4-C6-C7 117°; C6-C7-S8-C9 -114°; hydrogen bond O5-H···O2 2.23 Å,0.00
2,C1-O2-C3-C4 -178°; O2-C3-C4-O5 57°; C3-C4-O5-H18 -43°; C3-C4-C6-C7 126°; C6-C7-S8-C9 -114°; hydrogen bond O5-H···O2 2.21 Å,1.10
3,C1-O2-C3-C4 -174°; O2-C3-C4-O5 59°; C3-C4-O5-H18 -45°; C3-C4-C6-C7 131°; C6-C7-S8-C9 114°; hydrogen bond O5-H···O2 2.25 Å,1.16
4,C1-O2-C3-C4 -81°; O2-C3-C4-O5 -53°; C3-C4-O5-H18 38°; C3-C4-C6-C7 120°; C6-C7-S8-C9 116°; hydrogen bond O5-H···O2 2.22 Å,1.50
5,C1-O2-C3-C4 175°; O2-C3-C4-O5 -55°; C3-C4-O5-H18 44°; C3-C4-C6-C7 -105°; C6-C7-S8-C9 112°; hydrogen bond O5-H···O2 2.19 Å,1.67

**COC[C@H](O)/C=C\S(C)(=O)=O**

conformer,shape,relative energy (kcal/mol)
1,C1-O2-C3-C4 179°; O2-C3-C4-O5 -55°; C3-C4-O5-H18 44°; C3-C4-C6-C7 -91°; C6-C7-S8-C9 -89°; hydrogen bond O5-H···O2 2.17 Å,0.00
2,C1-O2-C3-C4 -82°; O2-C3-C4-O5 -53°; C3-C4-O5-H18 38°; C3-C4-C6-C7 -89°; C6-C7-S8-C9 -97°; hydrogen bond O5-H···O2 2.20 Å,0.14
3,C1-O2-C3-C4 -179°; O2-C3-C4-O5 180°; C3-C4-O5-H18 167°; C3-C4-C6-C7 -160°; C6-C7-S8-C9 86°; hydrogen bond O5-H···O10 2.04 Å,0.21
4,C1-O2-C3-C4 -178°; O2-C3-C4-O5 56°; C3-C4-O5-H18 -40°; C3-C4-C6-C7 -96°; C6-C7-S8-C9 -91°; hydrogen bond O5-H···O2 2.20 Å,0.28
5,C1-O2-C3-C4 -174°; O2-C3-C4-O5 66°; C3-C4-O5-H18 -64°; C3-C4-C6-C7 117°; C6-C7-S8-C9 77°; hydrogen bond O5-H···O10 1.92 Å,1.15

**Cc1nc(Br)oc1S(=O)(=O)[C@](Cl)([N+](=O)[O-])C(C)(C)[C@@H](C)N**

conformer,shape,relative energy (kcal/mol)
1,O6-C7-S8-O9 31°; C7-S8-C11-Cl12 73°; S8-C11-N13-O14 -62°; S8-C11-C16-C17 72°; C11-C16-C19-C20 -172°,0.00
2,O6-C7-S8-O9 32°; C7-S8-C11-Cl12 73°; S8-C11-N13-O14 -69°; S8-C11-C16-C17 69°; C11-C16-C19-C20 180°,0.49
3,O6-C7-S8-O9 -164°; C7-S8-C11-Cl12 68°; S8-C11-N13-O14 -74°; S8-C11-C16-C17 -51°; C11-C16-C19-C20 -178°,0.80
4,O6-C7-S8-O9 -153°; C7-S8-C11-Cl12 71°; S8-C11-N13-O14 -34°; S8-C11-C16-C17 -47°; C11-C16-C19-C20 85°,2.39
5,O6-C7-S8-O9 23°; C7-S8-C11-Cl12 -37°; S8-C11-N13-O14 111°; S8-C11-C16-C17 -55°; C11-C16-C19-C20 176°,2.71

**OB(O)[C@H]1CCCN(CO[C@H]2CCCNC2)C1**

conformer,shape,relative energy (kcal/mol)
1,H18-O1-B2-O3 -26°; O1-B2-O3-H19 -5°; O1-B2-C4-C5 -162°; C7-N8-C9-O10 92°; N8-C9-O10-C11 60°; B2 on C4 axial; C9 on N8 equatorial; O10 on C11 equatorial; hydrogen bond O1-H···N15 2.05 Å,0.00
2,H18-O1-B2-O3 179°; O1-B2-O3-H19 -180°; O1-B2-C4-C5 6°; C7-N8-C9-O10 -167°; N8-C9-O10-C11 70°; B2 on C4 equatorial; C9 on N8 equatorial; O10 on C11 axial,4.23
3,H18-O1-B2-O3 -180°; O1-B2-O3-H19 -179°; O1-B2-C4-C5 -108°; C7-N8-C9-O10 64°; N8-C9-O10-C11 172°; B2 on C4 equatorial; C9 on N8 equatorial; O10 on C11 axial,4.45
4,H18-O1-B2-O3 -1°; O1-B2-O3-H19 1°; O1-B2-C4-C5 37°; C7-N8-C9-O10 -169°; N8-C9-O10-C11 68°; B2 on C4 equatorial; C9 on N8 equatorial; O10 on C11 axial,4.71
5,H18-O1-B2-O3 0°; O1-B2-O3-H19 179°; O1-B2-C4-C5 -18°; C7-N8-C9-O10 -69°; N8-C9-O10-C11 168°; B2 on C4 equatorial; C9 on N8 equatorial; O10 on C11 axial,5.17